Conformers (computed, isolated molecules, atoms numbered as in the SMILES, hydrogens last, machine-learned potential, ±0.1 kcal/mol)

O=CC[C@H](N=O)C(=O)O

| conformer | shape | ΔE (kcal/mol) |
| --- | --- | --- |
| 1 | O1-C2-C3-C4 4°; C2-C3-C4-N5 -173°; C3-C4-N5-O6 4°; C3-C4-C7-O8 23°; C4-C7-O9-H14 -178° | 0.00 |
| 2 | O1-C2-C3-C4 -12°; C2-C3-C4-N5 -72°; C3-C4-N5-O6 3°; C3-C4-C7-O8 -109°; C4-C7-O9-H14 180° | 1.04 |
| 3 | O1-C2-C3-C4 -1°; C2-C3-C4-N5 177°; C3-C4-N5-O6 103°; C3-C4-C7-O8 -153°; C4-C7-O9-H14 177° | 1.65 |
| 4 | O1-C2-C3-C4 -143°; C2-C3-C4-N5 52°; C3-C4-N5-O6 118°; C3-C4-C7-O8 -12°; C4-C7-O9-H14 180° | 3.02 |
| 5 | O1-C2-C3-C4 -124°; C2-C3-C4-N5 -167°; C3-C4-N5-O6 7°; C3-C4-C7-O8 84°; C4-C7-O9-H14 175° | 3.51 |

14
O=CC[C@H](N=O)C(=O)O conformer 1, 0.00 kcal/mol
O 1.655 0.660 -1.460
C 0.780 -0.100 -1.796
C -0.141 -0.793 -0.831
C 0.102 -0.342 0.585
N -0.665 -1.121 1.636
O -1.300 -2.035 1.187
C -0.286 1.108 0.795
O -1.077 1.696 0.108
O 0.329 1.637 1.858
H 0.618 -0.336 -2.861
H 0.006 -1.870 -0.925
H -1.171 -0.595 -1.131
H 1.144 -0.450 0.889
H 0.006 2.542 1.947

14
O=CC[C@H](N=O)C(=O)O conformer 2, 1.04 kcal/mol
O -0.957 -2.407 0.755
C -0.698 -1.445 1.434
C -0.344 -0.093 0.868
C -0.068 -0.152 -0.617
N 1.239 -0.837 -0.964
O 1.823 -1.271 -0.010
C -0.022 1.222 -1.245
O -0.845 1.675 -1.990
O 1.066 1.898 -0.831
H -0.734 -1.503 2.534
H -1.189 0.573 1.065
H 0.511 0.309 1.412
H -0.824 -0.732 -1.145
H 1.042 2.762 -1.264

14
O=CC[C@H](N=O)C(=O)O conformer 3, 1.65 kcal/mol
O -0.354 -0.557 -2.150
C 0.540 -1.034 -1.498
C 0.966 -0.501 -0.158
C 0.161 0.717 0.257
N 0.645 1.079 1.639
O 1.382 2.029 1.633
C -1.328 0.471 0.379
O -2.157 1.324 0.234
O -1.609 -0.795 0.737
H 1.106 -1.907 -1.864
H 2.028 -0.244 -0.213
H 0.873 -1.301 0.579
H 0.318 1.565 -0.405
H -2.569 -0.846 0.830

14
O=CC[C@H](N=O)C(=O)O conformer 4, 3.02 kcal/mol
O 1.354 -2.033 -1.876
C 1.018 -1.386 -0.917
C -0.421 -0.991 -0.668
C -0.586 0.399 -0.078
N 0.182 1.362 -0.942
O -0.512 2.199 -1.452
C -0.032 0.495 1.331
O 0.302 -0.439 2.007
O 0.011 1.771 1.737
H 1.752 -1.080 -0.154
H -0.835 -1.709 0.043
H -0.967 -1.077 -1.605
H -1.630 0.716 -0.060
H 0.366 1.773 2.636

C#C[C@H]1C[C@@H](OC)C(=O)O1

| conformer | shape | ΔE (kcal/mol) |
| --- | --- | --- |
| 1 | C4-C5-O6-C7 -167° | 0.00 |
| 2 | C4-C5-O6-C7 -178° | 0.54 |
| 3 | C4-C5-O6-C7 63° | 1.64 |
| 4 | C4-C5-O6-C7 -74° | 1.96 |
| 5 | C4-C5-O6-C7 -82° | 2.64 |

18
C#C[C@H]1C[C@@H](OC)C(=O)O1 conformer 1, 0.00 kcal/mol
C 2.555 -0.727 3.027
C 2.062 -0.662 1.931
C 1.432 -0.622 0.619
C -0.084 -0.810 0.647
C -0.510 -0.067 -0.601
O -1.821 0.392 -0.497
C -2.362 0.834 -1.735
C 0.536 1.049 -0.681
O 0.457 2.097 -1.248
O 1.638 0.678 0.020
H 2.997 -0.770 3.992
H 1.904 -1.360 -0.032
H -0.505 -0.305 1.515
H -0.372 -1.857 0.663
H -0.383 -0.694 -1.495
H -3.393 1.109 -1.538
H -1.815 1.693 -2.119
H -2.338 0.024 -2.469

18
C#C[C@H]1C[C@@H](OC)C(=O)O1 conformer 2, 0.54 kcal/mol
C 1.235 2.877 -0.552
C 1.389 1.795 -0.047
C 1.595 0.503 0.604
C 0.407 0.038 1.462
C -0.396 -0.811 0.503
O -1.314 0.013 -0.177
C -2.148 -0.702 -1.077
C 0.673 -1.318 -0.469
O 0.596 -2.239 -1.228
O 1.774 -0.532 -0.385
H 1.091 3.826 -1.007
H 2.518 0.536 1.177
H -0.172 0.867 1.856
H 0.776 -0.576 2.281
H -0.905 -1.657 0.972
H -2.646 -1.528 -0.563
H -1.582 -1.099 -1.919
H -2.890 0.006 -1.432

18
C#C[C@H]1C[C@@H](OC)C(=O)O1 conformer 3, 1.64 kcal/mol
C 2.683 2.124 1.316
C 2.187 1.200 0.726
C 1.577 0.063 0.052
C 0.333 -0.490 0.747
C -0.401 -1.120 -0.431
O -1.766 -1.360 -0.303
C -2.569 -0.202 -0.137
C -0.019 -0.187 -1.584
O -0.590 -0.018 -2.618
O 1.128 0.466 -1.263
H 3.121 2.946 1.826
H 2.324 -0.722 -0.083
H -0.240 0.335 1.164
H 0.578 -1.194 1.537
H 0.047 -2.090 -0.663
H -2.400 0.516 -0.939
H -2.395 0.274 0.830
H -3.598 -0.544 -0.177

18
C#C[C@H]1C[C@@H](OC)C(=O)O1 conformer 4, 1.96 kcal/mol
C 1.007 -2.237 -2.982
C 0.739 -1.251 -2.345
C 0.376 -0.078 -1.564
C -0.379 -0.396 -0.272
C 0.001 0.795 0.598
O 0.038 0.567 1.970
C -1.255 0.461 2.531
C 1.405 1.130 0.104
O 2.254 1.745 0.666
O 1.570 0.616 -1.145
H 1.260 -3.103 -3.541
H -0.200 0.609 -2.189
H 0.022 -1.304 0.175
H -1.444 -0.515 -0.448
H -0.637 1.660 0.364
H -1.796 -0.402 2.135
H -1.838 1.366 2.340
H -1.123 0.337 3.601

N#CN1CCN(O)CC1

| conformer | shape | ΔE (kcal/mol) |
| --- | --- | --- |
| 1 | C5-N6-O7-H14 -122° | 0.00 |
| 2 | C5-N6-O7-H14 -121° | 0.79 |
| 3 | C5-N6-O7-H14 -121° | 0.90 |
| 4 | C5-N6-O7-H14 124° | 7.31 |

18
N#CN1CCN(O)CC1 conformer 1, 0.00 kcal/mol
N 1.005 3.585 -0.979
C 0.695 2.487 -0.762
N 0.333 1.212 -0.554
C -0.975 1.028 0.082
C -1.365 -0.432 -0.018
N -0.339 -1.240 0.630
O -0.739 -2.608 0.442
C 0.923 -1.092 -0.084
C 1.375 0.351 0.014
H -1.700 1.648 -0.438
H -0.937 1.332 1.133
H -1.482 -0.723 -1.068
H -2.307 -0.598 0.500
H -0.808 -2.934 1.343
H 1.659 -1.741 0.386
H 0.811 -1.384 -1.134
H 1.562 0.613 1.060
H 2.290 0.497 -0.554

18
N#CN1CCN(O)CC1 conformer 2, 0.79 kcal/mol
N -2.738 -2.487 0.560
C -1.808 -1.802 0.431
N -0.707 -1.049 0.299
C -0.325 -0.738 -1.086
C 1.083 -0.170 -1.078
N 1.240 0.991 -0.203
O 0.346 2.006 -0.713
C 0.772 0.674 1.146
C -0.642 0.122 1.185
H -0.359 -1.659 -1.665
H -1.022 -0.019 -1.524
H 1.784 -0.924 -0.716
H 1.375 0.125 -2.083
H 0.949 2.727 -0.906
H 1.467 -0.064 1.547
H 0.838 1.579 1.746
H -0.896 -0.197 2.193
H -1.357 0.885 0.865

18
N#CN1CCN(O)CC1 conformer 3, 0.90 kcal/mol
N -1.222 -0.877 -2.982
C -1.205 -0.395 -1.924
N -1.227 0.177 -0.710
C -0.291 1.301 -0.545
C 1.129 0.794 -0.341
N 1.246 -0.159 0.766
O 0.842 0.558 1.957
C 0.285 -1.254 0.606
C -1.145 -0.770 0.414
H -0.357 1.940 -1.423
H -0.621 1.866 0.325
H 1.470 0.270 -1.236
H 1.810 1.620 -0.145
H 1.625 0.489 2.507
H 0.607 -1.820 -0.270
H 0.362 -1.898 1.479
H -1.818 -1.602 0.218
H -1.489 -0.243 1.302

18
N#CN1CCN(O)CC1 conformer 4, 7.31 kcal/mol
N -1.372 0.225 3.425
C -0.935 -0.121 2.405
N -0.451 -0.553 1.237
C 0.990 -0.348 1.000
C 1.192 0.662 -0.111
N 0.682 0.118 -1.376
O 0.266 1.270 -2.135
C -0.512 -0.714 -1.162
C -1.311 -0.319 0.063
H 1.452 -1.301 0.739
H 1.446 0.007 1.920
H 2.247 0.902 -0.230
H 0.657 1.584 0.136
H 0.769 1.179 -2.947
H -0.180 -1.748 -1.060
H -1.120 -0.641 -2.058
H -1.612 0.730 -0.003
H -2.207 -0.930 0.158

CC(=O)NCC(=O)OC(=O)CC(C)C

| conformer | shape | ΔE (kcal/mol) |
| --- | --- | --- |
| 1 | C1-C2-N4-C5 176°; C2-N4-C5-C6 -167°; N4-C5-C6-O7 -4°; C5-C6-O8-C9 156°; C6-O8-C9-O10 -32° | 0.00 |
| 2 | C1-C2-N4-C5 -170°; C2-N4-C5-C6 69°; N4-C5-C6-O7 23°; C5-C6-O8-C9 -35°; C6-O8-C9-O10 -11° | 0.41 |
| 3 | C1-C2-N4-C5 178°; C2-N4-C5-C6 -178°; N4-C5-C6-O7 -1°; C5-C6-O8-C9 173°; C6-O8-C9-O10 136° | 0.47 |
| 4 | C1-C2-N4-C5 173°; C2-N4-C5-C6 -71°; N4-C5-C6-O7 -22°; C5-C6-O8-C9 33°; C6-O8-C9-O10 11° | 0.52 |
| 5 | C1-C2-N4-C5 180°; C2-N4-C5-C6 -162°; N4-C5-C6-O7 -14°; C5-C6-O8-C9 32°; C6-O8-C9-O10 16° | 0.91 |